**Calculated heats of reaction (gas phase, 298.15 K, ±3 kJ/mol)**

reaction,type,reaction enthalpy (kJ/mol),Gibbs energy of reaction (kJ/mol)
CP(C)C(Br)CB(O)O + C = CCB(O)O + CP(C)CBr,exchange of groups with methane,28.5,15.8
CP(C)C(Br)CB(O)O + ClCl = CP(C)C(Cl)(Br)CB(O)O + Cl,chlorination of a saturated carbon,-113.7,-109.6
CP(C)C(Br)CB(O)O + Cl = CP(C)C(Cl)CB(O)O + Br,exchange of bromine for chlorine,10.4,10.3
CP(C)C(Br)CB(O)O + C = CB(O)O + CC(Br)P(C)C,exchange of groups with methane,11.8,-1.6
CP(C)C(Br)CB(O)O + ClCl = CP(CCl)C(Br)CB(O)O + Cl,chlorination of a saturated carbon,-107.7,-104.6
CP(C)C(Br)CB(O)O + N = CP(C)C(N)CB(O)O + Br,exchange of bromine for amino,14.7,17.3
CP(C)C(Br)CB(O)O = CP(C)C=CB(O)O + Br,loss of hydrogen bromide,67.2,21.9
O=C(O)CC(Cl)CC(=O)O + CN = CNC(=O)CC(Cl)CC(=O)O + O,condensation of the acid with methylamine,-35.6,-30.5
O=C(O)CC(Cl)CC(=O)O + C = CCC(Cl)CC(=O)O + O=CO,exchange of groups with methane,33.3,24.9
O=C(O)CC(Cl)CC(=O)O + C = CC(=O)O + CC(Cl)CC(=O)O,exchange of groups with methane,3.2,-8.1
O=C(O)CC(Cl)CC(=O)O = O=C(O)C=CCC(=O)O + Cl,loss of hydrogen chloride,59.9,13.8
O=C(O)CC(Cl)CC(=O)O = CC(Cl)CC(=O)O + O=C=O,loss of carbon dioxide,-34.8,-79.6
O=C(O)CC(Cl)CC(=O)O + CO = COC(=O)CC(Cl)CC(=O)O + O,esterification with methanol,-21.6,-16.0
O=C(O)CC(Cl)CC(=O)O + ClCl = O=C(O)CC(Cl)(Cl)CC(=O)O + Cl,chlorination of a saturated carbon,-108.5,-101.6
O=C(O)CC(Cl)CC(=O)O + O = O=C(O)CC(O)CC(=O)O + Cl,exchange of chlorine for hydroxyl,4.1,7.9
CCC(C)CC(=O)OC + ClCl = CCC(C)(Cl)CC(=O)OC + Cl,chlorination of a saturated carbon,-136.4,-130.8
CCC(C)CC(=O)OC + C = CCC(C)CC + COC=O,exchange of groups with methane,43.7,34.5
CCC(C)CC(=O)OC + ClCl = CCC(C)C(Cl)C(=O)OC + Cl,chlorination of a saturated carbon,-110.7,-107.0
CCC(C)CC(=O)OC + C = CCC + CCCC(=O)OC,exchange of groups with methane,16.0,8.7
CCC(C)CC(=O)OC + O = CCC(C)CC(=O)O + CO,hydrolysis of the C(=O)-O bond,20.1,14.7
CC(C)c1cccc(OCCN)c1 + ClCl = CC(C)c1cccc(OCC(N)Cl)c1 + Cl,chlorination of a saturated carbon,-142.9,-138.5
CC(C)c1cccc(OCCN)c1 + ClCl = CC(C)c1ccc(Cl)c(OCCN)c1 + Cl,chlorination of the aromatic ring,-118.7,-116.3
CC(C)c1cccc(OCCN)c1 + O[N+](=O)[O-] = CC(C)c1cc(OCCN)ccc1[N+](=O)[O-] + O,nitration of the aromatic ring with nitric acid,-118.4,-110.9
CC(C)c1cccc(OCCN)c1 + ClCl = CC(CCl)c1cccc(OCCN)c1 + Cl,chlorination of a saturated carbon,-121.2,-118.8
CC(C)c1cccc(OCCN)c1 + O[N+](=O)[O-] = CC(C)c1cccc(OCCN)c1[N+](=O)[O-] + O,nitration of the aromatic ring with nitric acid,-109.6,-103.4
CC(C)c1cccc(OCCN)c1 + C = CCC + Cc1cccc(OCCN)c1,exchange of groups with methane,16.0,5.1
CC(C)c1cccc(OCCN)c1 + ClCl = CC(C)c1cccc(OCCN)c1Cl + Cl,chlorination of the aromatic ring,-116.2,-112.1
COC1CCC(C2CC2)C(C2CC2)C1 + ClCl = COC1CCC(C2(Cl)CC2)C(C2CC2)C1 + Cl,chlorination of a saturated carbon,-130.3,-126.0
COC1CCC(C2CC2)C(C2CC2)C1 + [H][H] = CCCC1CC(OC)CCC1C1CC1,opening of the three-membered ring with hydrogen,-146.3,-114.4
COC1CCC(C2CC2)C(C2CC2)C1 + ClCl = COC1(Cl)CCC(C2CC2)C(C2CC2)C1 + Cl,chlorination of a saturated carbon,-151.9,-146.3
COC1CCC(C2CC2)C(C2CC2)C1 + [H][H] = COC1CCC(C(C)C)C(C2CC2)C1,opening of the three-membered ring with hydrogen,-148.1,-114.5
CC(C)CNS(=O)(=O)CCc1ccccc1 + O[N+](=O)[O-] = CC(C)CNS(=O)(=O)CCc1cccc([N+](=O)[O-])c1 + O,nitration of the aromatic ring with nitric acid,-116.3,-110.7
CC(C)CNS(=O)(=O)CCc1ccccc1 + C = CC(C)CNS(C)(=O)=O + CCc1ccccc1,exchange of groups with methane,26.0,9.4
CC(C)CNS(=O)(=O)CCc1ccccc1 + ClCl = CC(C)(Cl)CNS(=O)(=O)CCc1ccccc1 + Cl,chlorination of a saturated carbon,-132.4,-130.4
CC(C)CNS(=O)(=O)CCc1ccccc1 + ClCl = CC(C)CNS(=O)(=O)CCc1cccc(Cl)c1 + Cl,chlorination of the aromatic ring,-123.8,-120.1
CC(C)CNS(=O)(=O)CCc1ccccc1 + C = CCC + CCNS(=O)(=O)CCc1ccccc1,exchange of groups with methane,20.6,11.1
CC(C)CNS(=O)(=O)CCc1ccccc1 + ClCl = CC(C)C(Cl)NS(=O)(=O)CCc1ccccc1 + Cl,chlorination of a saturated carbon,-130.8,-129.1
CC(C)CNS(=O)(=O)CCc1ccccc1 + ClCl = CC(C)CNS(=O)(=O)CCc1ccc(Cl)cc1 + Cl,chlorination of the aromatic ring,-122.0,-118.7
CC(C)CNS(=O)(=O)CCc1ccccc1 + O[N+](=O)[O-] = CC(C)CNS(=O)(=O)CCc1ccccc1[N+](=O)[O-] + O,nitration of the aromatic ring with nitric acid,-112.5,-104.9
C[Si](C)(C)CBC(=O)O + CN = CNC(=O)BC[Si](C)(C)C + O,condensation of the acid with methylamine,-25.5,-22.8
C[Si](C)(C)CBC(=O)O + ClCl = C[Si](C)(C)C(Cl)BC(=O)O + Cl,chlorination of a saturated carbon,-100.3,-98.3
C[Si](C)(C)CBC(=O)O + ClCl = C[Si](C)(CCl)CBC(=O)O + Cl,chlorination of a saturated carbon,-105.9,-103.9
C[Si](C)(C)CBC(=O)O + CO = COC(=O)BC[Si](C)(C)C + O,esterification with methanol,-19.9,-14.5